Geometry, computed (isolated molecules, Å, at the energy minimum)

18
C6H10BrF
Br 1.4947 0.6348 -2.6323
H 1.4588 -1.4470 -0.6425
H 0.6156 0.3570 2.7612
C -0.0130 -0.2201 -1.7065
C 0.6645 -0.4465 2.0267
H -0.2353 -1.7479 -0.2289
H 1.2903 0.8056 0.3942
H -0.4513 -0.8562 -2.4662
F -1.8652 0.0491 0.8998
H -0.7659 1.8278 -1.5618
C 0.4957 0.0870 0.6174
C 0.4937 -0.9731 -0.4828
H -0.1174 -1.1661 2.2613
C -0.9820 0.8426 -1.1574
H -2.0128 0.5958 -1.4084
C -0.8192 0.8090 0.3613
H -0.8804 1.7885 0.8319
H 1.6293 -0.9404 2.1331

Structure: C[C@H]1C[C@H](Br)C[C@H]1F